## Computed enthalpies of isomers (isolated molecules, 298.15 K)

### C14H24N4S2 (±1.3 kJ/mol)

| isomer | enthalpy above the lowest of these (kJ/mol) |
| --- | --- |
| C[C@H](Nc1nnns1)[C@]12CCCCSC[C@H]1CCCC2 | 4 |
| C[C@H](Nc1nnns1)[C@@]12CCCCSC[C@H]1CCCC2 | 10 |
| C[C@H](Nc1nnns1)[C@@]12CCCCSC[C@@H]1CCCC2 | 0 |
| C[C@H](Nc1nnns1)[C@]12CCCCSC[C@@H]1CCCC2 | 5 |

### C3H7NOSi (±1.2 kJ/mol)

| isomer | enthalpy above the lowest of these (kJ/mol) |
| --- | --- |
| NCC([SiH3])=C=O | 13 |
| N=C(C=O)C[SiH3] | 0 |

### C5H10O2S (±1.5 kJ/mol)

| isomer | enthalpy above the lowest of these (kJ/mol) |
| --- | --- |
| CSC[C@H](O)CC=O | 106 |
| COCCOC(C)=S | 164 |
| COCCC(=S)OC | 172 |
| CCOC(=S)CCO | 119 |
| C[C@H](CS)CC(=O)O | 0 |

### C7H15ClO3 (±2 kJ/mol)

| isomer | enthalpy above the lowest of these (kJ/mol) |
| --- | --- |
| COC(CCl)(CCCO)OC | 0 |
| COCC(CCCl)(OC)OC | 45 |

### C6H12ClNO (±0.8 kJ/mol)

| isomer | enthalpy above the lowest of these (kJ/mol) |
| --- | --- |
| CN(C)/C=C\[C@H](O)CCl | 15 |
| CN(C)/C=C/[C@H](O)CCl | 0 |

### C6H10O4S (±2 kJ/mol)

| isomer | enthalpy above the lowest of these (kJ/mol) |
| --- | --- |
| CS(=O)(=O)/C=C/OC[C@H]1CO1 | 194 |
| CO/C=C/[C@H](C=O)S(C)(=O)=O | 105 |
| O=S(=O)(O)O/C=C\CC1CC1 | 98 |
| CC(=O)O/C=C\OC[S@](C)=O | 111 |
| CC(=O)CO/C=C/S(C)(=O)=O | 76 |
| COC(=O)/C=C\CS(C)(=O)=O | 0 |
| CS(=O)(=O)[C@H](O)/C=C/[C@@H]1CO1 | 153 |
| CS(=O)(=O)/C=C\[C@H](C=O)CO | 81 |